## Electron affinities of radicals (computed, gas phase, 298.15 K, from a machine-learned potential, ±0.6 kcal/mol)

{"radical": "CC(C)C(C[N+](=O)[O-])C(=O)N[CH]C(N)=O", "anion": "CC(C)C(C[N+](=O)[O-])C(=O)N[CH-]C(N)=O", "electron_affinity_kcal_per_mol": 42.1}
{"radical": "N#C[CH]c1ccc(F)cc1", "anion": "N#C[CH-]c1ccc(F)cc1", "electron_affinity_kcal_per_mol": 46.6}
{"radical": "CC(C)[C](C[N+](=O)[O-])C(=O)NCC(N)=O", "anion": "CC(C)[C-](C[N+](=O)[O-])C(=O)NCC(N)=O", "electron_affinity_kcal_per_mol": 61.2}
{"radical": "CC(C)C(C[N+](=O)[O-])C(=O)NCC([NH])=O", "anion": "CC(C)C(C[N+](=O)[O-])C(=O)NCC([NH-])=O", "electron_affinity_kcal_per_mol": 85.2}
{"radical": "CC(C)C(C[N+](=O)[O-])C(=O)[N]CC(N)=O", "anion": "CC(C)C(C[N+](=O)[O-])C(=O)[N-]CC(N)=O", "electron_affinity_kcal_per_mol": 87.1}